Electron affinities of radicals, computed (isolated molecules, 298.15 K, from a machine-learned potential, ±0.5 kcal/mol)

| radical | anion | electron affinity (kcal/mol) |
| --- | --- | --- |
| [O]Cc1cccc(CCC2CC2)c1 | [O-]Cc1cccc(CCC2CC2)c1 | 50.0 |
| [O]CCCc1cccc(-c2ccccc2)c1 | [O-]CCCc1cccc(-c2ccccc2)c1 | 51.7 |
| [O]CCc1cccc(Cl)c1 | [O-]CCc1cccc(Cl)c1 | 51.8 |
| [O]c1cccc(CCC2CC2)c1 | [O-]c1cccc(CCC2CC2)c1 | 52.5 |
| [O]Cc1cccc(CCF)c1 | [O-]Cc1cccc(CCF)c1 | 53.0 |
| [O]Cc1cccc(CCCl)c1 | [O-]Cc1cccc(CCCl)c1 | 53.6 |
| [O]Cc1cccc(CCC(F)(F)F)c1 | [O-]Cc1cccc(CCC(F)(F)F)c1 | 54.0 |
| [O]Cc1cccc(CCBr)c1 | [O-]Cc1cccc(CCBr)c1 | 54.1 |
| [O]c1cccc(CCCc2ccccc2)c1 | [O-]c1cccc(CCCc2ccccc2)c1 | 54.2 |
| [O]c1cccc(CCC(F)(F)F)c1 | [O-]c1cccc(CCC(F)(F)F)c1 | 58.5 |
| [O]c1cccc(CCBr)c1 | [O-]c1cccc(CCBr)c1 | 58.5 |